Computed positions (Å), a relaxed molecule. Atoms in the order of the SMILES, hydrogens last

# O=C(O)C[C@H]1C[C@@H]1/C=C\c1ccc([N+](=O)[O-])cc1

atom x y z
O1 -1.992 -2.017 0.346
C2 -2.928 -1.388 -0.073
O3 -4.103 -1.314 0.583
C4 -2.961 -0.587 -1.347
C5 -1.734 -0.766 -2.191
C6 -1.306 0.355 -3.085
C7 -0.490 0.022 -1.855
C8 0.830 -0.596 -2.051
C9 1.868 -0.574 -1.201
C10 1.869 0.001 0.152
C11 2.977 0.736 0.591
C12 3.009 1.293 1.860
C13 1.921 1.093 2.695
N14 1.943 1.677 4.040
O15 2.945 2.291 4.378
O16 0.956 1.516 4.745
C17 0.818 0.347 2.307
C18 0.800 -0.202 1.033
H19 -3.999 -1.832 1.391
H20 -3.868 -0.858 -1.890
H21 -3.083 0.461 -1.062
H22 -1.563 -1.771 -2.551
H23 -0.873 0.107 -4.043
H24 -1.887 1.265 -3.067
H25 -0.582 0.705 -1.022
H26 0.981 -1.080 -3.011
H27 2.807 -0.999 -1.537
H28 3.817 0.879 -0.075
H29 3.851 1.870 2.208
H30 0.007 0.192 3.001
H31 -0.032 -0.822 0.729

Double bonds: O1=C2, C8=C9, N14=O15
Aromatic bonds: C10:C11, C10:C18, C11:C12, C12:C13, C13:C17, C17:C18

Angles: O1–C2–O3 123°, O1–C2–C4 126°, O3–C2–C4 111°, C2–C4–C5 113°, C4–C5–C6 119°, C4–C5–C7 119°, C6–C5–C7 60°, C5–C6–C7 60°, C5–C7–C6 59°, C5–C7–C8 119°, C6–C7–C8 118°, C7–C8–C9 127°, C8–C9–C10 126°, C9–C10–C11 120°, C9–C10–C18 121°, C11–C10–C18 119°, C10–C11–C12 121°, C11–C12–C13 118°, C12–C13–N14 119°, C12–C13–C17 122°, N14–C13–C17 119°, C13–N14–O15 118°, C13–N14–O16 118°, O15–N14–O16 125°, C13–C17–C18 119°, C10–C18–C17 121°

C8=C9 Z: C7 and C10 on the same side